# Electron affinities of radicals (calculated, isolated molecules, 298.15 K, machine-learned potential, ±0.5 kcal/mol)

radical	anion	electron affinity (kcal/mol)
[NH]c1nc[nH]n1	[NH-]c1nc[nH]n1	36.7
[CH2]C(=O)NC1C2CC21	[CH2-]C(=O)NC1C2CC21	37.0
CC(C)([CH]C(=O)O)C(F)(F)F	CC(C)([CH-]C(=O)O)C(F)(F)F	50.7
O=C[C](Cl)C=CC1CO1	O=C[C-](Cl)C=CC1CO1	56.0
CP(C)[CH]C(=O)N=[N+]=[N-]	CP(C)[CH-]C(=O)N=[N+]=[N-]	57.5
[CH2]C(=O)OC(Br)Cc1ccc(C(F)(F)F)cc1	[CH2-]C(=O)OC(Br)Cc1ccc(C(F)(F)F)cc1	59.4
NC1=N[N]C=N1	Nc1nc[n-]n1	60.0
CC(=O)[N]C1C2CC21	CC(=O)[N-]C1C2CC21	61.3
CCC([O])(C#N)C(N)=O	CCC([O-])(C#N)C(N)=O	79.5
CC(C)(CC([O])=O)C(F)(F)F	CC(C)(CC(=O)[O-])C(F)(F)F	86.7
CCC(O)(C#N)C([NH])=O	CCC(O)(C#N)C([NH-])=O	91.1